Deprotonation enthalpy by substituent (calculated, gas phase, 298.15 K, ±0.6 kcal/mol):

substituent	molecule	product	deprotonation enthalpy (kcal/mol)
acetoxy	CC(=O)OCNC(=O)COS(C)(=O)=O	CC(=O)OCNC(=O)[CH-]OS(C)(=O)=O	354.0
H	CNC(=O)COS(C)(=O)=O	CNC(=O)[CH-]OS(C)(=O)=O	359.5
trifluoromethyl	CS(=O)(=O)OCC(=O)NCC(F)(F)F	CS(=O)(=O)O[CH-]C(=O)NCC(F)(F)F	352.3
aminomethyl	CS(=O)(=O)OCC(=O)NCCN	CS(=O)(=O)O[CH-]C(=O)NCCN	358.8
fluoro	CS(=O)(=O)OCC(=O)NCF	CS(=O)(=O)O[CH-]C(=O)NCF	352.4
isopropyl	CC(C)CNC(=O)COS(C)(=O)=O	CC(C)CNC(=O)[CH-]OS(C)(=O)=O	364.5
vinyl	C=CCNC(=O)COS(C)(=O)=O	C=CCNC(=O)[CH-]OS(C)(=O)=O	359.0